Computed conformers (isolated molecules, atoms numbered as in the SMILES, hydrogens last, ±0.1 kcal/mol)

NCC(=O)/C=C\[C@H](O)CCl

conformer: shape | energy above the lowest (kcal/mol)
1: H11-N1-C2-C3 54°; N1-C2-C3-O4 -1°; C2-C3-C5-C6 -162°; C5-C6-C7-O8 -69°; C6-C7-O8-H18 71°; hydrogen bond O8-H···O4 1.94 Å | 0.00
2: H11-N1-C2-C3 -56°; N1-C2-C3-O4 0°; C2-C3-C5-C6 165°; C5-C6-C7-O8 -157°; C6-C7-O8-H18 -174° | 0.06
3: H11-N1-C2-C3 25°; N1-C2-C3-O4 -11°; C2-C3-C5-C6 168°; C5-C6-C7-O8 -158°; C6-C7-O8-H18 -174° | 0.65
4: H11-N1-C2-C3 74°; N1-C2-C3-O4 -148°; C2-C3-C5-C6 -162°; C5-C6-C7-O8 -72°; C6-C7-O8-H18 70°; hydrogen bond O8-H···O4 1.94 Å | 1.66

CCc1ccccc1S(=O)(=O)Nc1ccc(Br)cc1

1: C1-C2-C3-C4 85°; C7-C8-S9-O10 -8°; C8-S9-N12-C13 -51°; S9-N12-C13-C14 116° | 0.00
2: C1-C2-C3-C4 -87°; C7-C8-S9-O10 153°; C8-S9-N12-C13 -64°; S9-N12-C13-C14 -78° | 0.31
3: C1-C2-C3-C4 75°; C7-C8-S9-O10 -2°; C8-S9-N12-C13 57°; S9-N12-C13-C14 -158° | 0.77
4: C1-C2-C3-C4 -1°; C7-C8-S9-O10 -139°; C8-S9-N12-C13 -49°; S9-N12-C13-C14 -54° | 1.03

C[C@H](C#N)CN

1: C1-C2-C5-N6 -180°; C2-C5-N6-H13 60° | 0.00
2: C1-C2-C5-N6 -177°; C2-C5-N6-H13 -68° | 0.02
3: C1-C2-C5-N6 62°; C2-C5-N6-H13 -171° | 0.30
4: C1-C2-C5-N6 64°; C2-C5-N6-H13 59° | 0.35
5: C1-C2-C5-N6 -62°; C2-C5-N6-H13 -162° | 0.79

CC#CCOC(=O)COc1ccccc1

1: C3-C4-O5-C6 -88°; C4-O5-C6-O7 -9°; O5-C6-C8-O9 -34°; C6-C8-O9-C10 -65°; C8-O9-C10-C11 -5° | 0.00
2: C3-C4-O5-C6 -179°; C4-O5-C6-O7 -3°; O5-C6-C8-O9 -24°; C6-C8-O9-C10 -68°; C8-O9-C10-C11 178° | 0.61
3: C3-C4-O5-C6 -179°; C4-O5-C6-O7 -2°; O5-C6-C8-O9 -25°; C6-C8-O9-C10 -69°; C8-O9-C10-C11 179° | 0.62
4: C3-C4-O5-C6 -177°; C4-O5-C6-O7 -1°; O5-C6-C8-O9 173°; C6-C8-O9-C10 -75°; C8-O9-C10-C11 1° | 0.77
5: C3-C4-O5-C6 179°; C4-O5-C6-O7 0°; O5-C6-C8-O9 -180°; C6-C8-O9-C10 -180°; C8-O9-C10-C11 -180° | 1.52

O=[N+]([O-])c1ccc(/C=C/C=C\C(F)F)cc1

1: O1-N2-C4-C5 0°; C6-C7-C8-C9 3°; C8-C9-C10-C11 -180°; C10-C11-C12-F13 122° | 0.00
2: O1-N2-C4-C5 0°; C6-C7-C8-C9 -167°; C8-C9-C10-C11 39°; C10-C11-C12-F13 -97° | 1.74
3: O1-N2-C4-C5 -1°; C6-C7-C8-C9 -168°; C8-C9-C10-C11 37°; C10-C11-C12-F13 -83° | 5.05